Enthalpies of isomers, computed (isolated molecules, 298.15 K, ±0.011 eV)

C15H15F3N2OS

isomer	ΔH relative to the lowest isomer listed (eV)
OCCc1ccc2c(n1)N[C@@H](C(F)(F)F)[C@H]2Cc1cccs1	0.106
OCCc1ccc2c(n1)N[C@@H](C(F)(F)F)[C@@H]2Cc1cccs1	0.000

C6H10F2O3S

isomer	ΔH relative to the lowest isomer listed (eV)
C[S@@](=O)[C@@H](O)CC(=O)CC(F)F	0.022
C[S@@](=O)[C@H](O)CC(=O)CC(F)F	0.000

C10H12N2O3

isomer	ΔH relative to the lowest isomer listed (eV)
Nc1ccc(/C(CCC(=O)O)=N/O)cc1	0.000
Nc1ccc(/C(CCC(=O)O)=N\O)cc1	0.071